## Tautomeric equilibria, computed (gas phase, 298.15 K, ±0.011 to 0.03 eV)

{"tautomer_a": "c1c[nH]nn1", "tautomer_b": "c1cn[nH]n1", "delta_h_a_to_b_ev": -0.156, "delta_g_a_to_b_ev": -0.137}
{"tautomer_a": "CC(=O)c1ccc2ccc(C(=O)O)cc2n1", "tautomer_b": "C=C(O)c1ccc2ccc(C(=O)O)cc2n1", "delta_h_a_to_b_ev": 0.352, "delta_g_a_to_b_ev": 0.387}
{"tautomer_a": "O=C=CCC1CCC1", "tautomer_b": "OC#CCC1CCC1", "delta_h_a_to_b_ev": 1.295, "delta_g_a_to_b_ev": 1.254}
{"tautomer_a": "CC(=O)COC(=O)CC(C)=O", "tautomer_b": "CC(=O)CC(=O)OC=C(C)O", "delta_h_a_to_b_ev": 0.435, "delta_g_a_to_b_ev": 0.416}
{"tautomer_a": "CC(=O)COC(=O)CC(C)=O", "tautomer_b": "C=C(O)C=C(O)OCC(C)=O", "delta_h_a_to_b_ev": 1.311, "delta_g_a_to_b_ev": 1.344}
{"tautomer_a": "CC(=O)COC(=O)CC(C)=O", "tautomer_b": "C=C(O)CC(=O)OCC(C)=O", "delta_h_a_to_b_ev": 0.446, "delta_g_a_to_b_ev": 0.475}
{"tautomer_a": "CC(=O)CNC(=O)NCC(N)=O", "tautomer_b": "CC(=O)CNC(O)=NCC(=N)O", "delta_h_a_to_b_ev": 1.268, "delta_g_a_to_b_ev": 1.249}
{"tautomer_a": "CC(=O)CNC(=O)NCC(N)=O", "tautomer_b": "CC(=O)CNC(=O)NC=C(N)O", "delta_h_a_to_b_ev": 1.052, "delta_g_a_to_b_ev": 1.023}
{"tautomer_a": "CC(=O)CNC(=O)NCC(N)=O", "tautomer_b": "CC(O)=CN=C(O)NC=C(N)O", "delta_h_a_to_b_ev": 1.819, "delta_g_a_to_b_ev": 1.866}
{"tautomer_a": "CC(=O)CNC(=O)NCC(N)=O", "tautomer_b": "CC(O)=CNC(=O)NC=C(N)O", "delta_h_a_to_b_ev": 1.311, "delta_g_a_to_b_ev": 1.326}
{"tautomer_a": "CC(C)(C)c1cccc(C(=O)NCS)c1", "tautomer_b": "CC(C)(C)c1cccc(C(O)=NCS)c1", "delta_h_a_to_b_ev": 0.552, "delta_g_a_to_b_ev": 0.557}
{"tautomer_a": "CC(=O)C1CCN(F)C1", "tautomer_b": "CC(O)=C1CCN(F)C1", "delta_h_a_to_b_ev": 0.433, "delta_g_a_to_b_ev": 0.440}
{"tautomer_a": "CC(=O)C1CCN(F)C1", "tautomer_b": "C=C(O)C1CCN(F)C1", "delta_h_a_to_b_ev": 0.478, "delta_g_a_to_b_ev": 0.535}
{"tautomer_a": "NC(=O)N1CCC(C(F)(F)F)C1", "tautomer_b": "N=C(O)N1CCC(C(F)(F)F)C1", "delta_h_a_to_b_ev": 0.650, "delta_g_a_to_b_ev": 0.640}
{"tautomer_a": "N#CCOC(=O)C(O)Br", "tautomer_b": "N#CCOC(O)=C(O)Br", "delta_h_a_to_b_ev": 1.226, "delta_g_a_to_b_ev": 1.219}
{"tautomer_a": "N#CCOC(=O)C(O)Br", "tautomer_b": "N#CCOC(O)C(=O)Br", "delta_h_a_to_b_ev": 0.415, "delta_g_a_to_b_ev": 0.411}
{"tautomer_a": "CSC1COC(C(N)=O)C1", "tautomer_b": "CSC1COC(C(=N)O)C1", "delta_h_a_to_b_ev": 0.585, "delta_g_a_to_b_ev": 0.549}
{"tautomer_a": "CSC1COC(C(N)=O)C1", "tautomer_b": "CSC1COC(=C(N)O)C1", "delta_h_a_to_b_ev": 1.126, "delta_g_a_to_b_ev": 1.069}
{"tautomer_a": "COC(=O)CC(C)(C)N", "tautomer_b": "COC(O)=CC(C)(C)N", "delta_h_a_to_b_ev": 0.969, "delta_g_a_to_b_ev": 0.976}
{"tautomer_a": "N=C(O)CCl", "tautomer_b": "NC(O)=CCl", "delta_h_a_to_b_ev": 0.472, "delta_g_a_to_b_ev": 0.460}
{"tautomer_a": "N=C(O)CCl", "tautomer_b": "NC(=O)CCl", "delta_h_a_to_b_ev": -0.523, "delta_g_a_to_b_ev": -0.548}